Calculated geometry (gas phase, Å, at the energy minimum)

23
C5H10N4O4
N -0.404 0.593 1.007
H 1.028 -0.297 2.200
N 1.641 3.424 -1.369
N -0.137 1.789 -0.957
H -0.178 -3.873 -0.223
H -1.834 -3.515 -0.771
H -1.576 -4.383 0.736
H -1.397 0.638 0.843
C -1.218 -2.300 0.855
O 1.540 0.455 -0.174
H 0.819 -2.102 0.771
N -0.016 -1.785 1.231
O 1.404 3.861 -0.258
O 2.528 3.794 -2.116
H 1.406 1.579 -2.309
O -2.264 -1.742 1.147
H 0.185 2.816 -2.729
C 0.730 2.332 -1.925
H -0.851 2.403 -0.601
H -0.660 -0.506 2.719
C 0.419 0.907 -0.038
C -1.181 -3.598 0.094
C 0.014 -0.490 1.869

Structure: CC(=O)NCNC(=O)NC[N+](=O)[O-]

18
C6H6F3NO2
C 0.529 0.123 0.792
H -0.706 -1.969 -0.115
C -0.591 -1.267 -0.938
F 2.087 0.586 2.984
C 0.183 -0.082 -0.476
F 2.742 2.428 2.078
O 1.164 1.330 1.102
C -1.968 -0.873 -1.492
H 0.283 -0.531 1.611
H -1.852 -0.135 -2.284
F 3.243 0.537 1.179
H -2.465 -1.744 -1.916
C 2.296 1.213 1.828
H -0.033 -1.761 -1.733
H 0.928 1.546 -1.095
N -3.481 0.119 0.400
O 0.465 0.791 -1.475
C -2.826 -0.312 -0.449

Structure: N#CCC/C(O)=C/OC(F)(F)F

19
C7H10OS
H 2.827 0.213 -0.992
H -2.903 -1.705 1.559
H -3.296 -1.657 -0.799
C 0.822 0.063 -0.385
H 1.849 -1.611 0.492
O -3.662 -0.970 -0.236
C 1.919 0.811 -1.075
H -0.472 -2.411 1.463
C -2.810 -0.842 0.893
C -0.337 -1.523 0.863
S -0.809 0.624 -0.429
C 0.915 -1.089 0.343
H 1.268 2.823 -0.588
C 2.158 2.202 -0.490
C -1.370 -0.694 0.530
H 2.977 2.701 -1.006
H -3.174 0.034 1.427
H 2.404 2.136 0.568
H 1.695 0.897 -2.140

Structure: CCc1ccc(CO)s1

20
C7H9NO3
H -2.832 -1.213 0.439
H 0.420 2.052 0.328
H 0.189 -0.059 1.694
H 0.550 -0.068 -1.902
H 2.641 -2.449 0.630
H -3.848 0.157 1.164
C 0.663 -2.017 0.197
C -2.880 -0.234 0.891
H -1.840 1.462 1.560
O -0.451 -1.236 0.141
C 0.640 0.852 -1.351
H 0.442 -2.999 -0.194
C -0.387 0.029 0.764
H 2.137 -0.712 1.013
C 1.874 -1.692 0.646
O 1.421 3.014 -1.609
C -1.780 0.479 1.109
N 1.241 1.924 -2.132
C 0.270 1.068 -0.098
O 1.528 1.641 -3.288

Structure: C=CO[C@H](C=C)/C=C/[N+](=O)[O-]

29
C13H13NO2
C 2.354 1.623 2.149
O 0.067 0.276 2.968
C -1.501 1.350 1.536
C -0.495 -1.384 0.127
H 1.670 -2.180 -3.194
H 0.742 3.064 2.001
C -0.108 -1.414 -2.264
H -3.285 0.374 0.940
C 0.217 -1.838 -0.977
H -2.230 -0.594 2.007
C -2.258 0.102 1.170
H -1.428 -0.166 -3.406
C -0.106 1.132 2.130
C 2.759 0.346 1.556
H 0.944 2.098 0.561
H -2.675 0.664 -1.452
C -1.163 -0.514 -2.416
H 3.103 2.371 1.892
O -1.888 2.483 1.362
H -0.216 -1.718 1.118
C 0.981 2.059 1.652
H 2.344 1.508 3.231
H 0.668 -1.186 -4.255
C 0.645 -1.927 -3.458
C -1.870 -0.047 -1.315
N 3.061 -0.651 1.057
H 1.046 -2.517 -0.829
C -1.549 -0.485 -0.031
H 0.173 -2.827 -3.857

Structure: Cc1ccc(CC(=O)C(=O)CCC#N)cc1

36
C14H15N3O2S2
O 2.410 2.957 1.830
N 0.237 -0.027 0.009
C -1.329 0.733 -2.382
H -2.093 -1.285 -0.662
C -2.064 -3.275 -3.479
N 1.080 -0.330 0.983
H -3.193 -1.178 -2.039
C -2.199 -1.513 -1.721
O -1.046 -2.548 -4.147
N 2.594 2.013 4.362
C 2.379 1.254 6.529
H 0.736 3.309 -0.098
H -0.418 -0.683 -4.558
H -2.861 -3.565 -1.509
C 0.129 1.252 -0.388
H -2.179 -0.843 -4.397
H -1.878 -4.324 -3.700
H -1.110 -3.361 -1.567
S 2.579 -0.196 5.642
S 3.035 -0.074 2.668
H 2.271 3.351 5.972
C -1.210 -1.156 -3.979
H -2.001 1.181 -3.109
C 1.803 0.610 1.584
H 2.266 1.254 7.599
H -1.042 2.624 -1.564
C 2.707 0.721 4.193
H -0.159 -1.026 -2.116
C 1.711 1.980 1.254
C -0.795 1.572 -1.482
H 2.631 2.717 2.762
C -2.053 -3.006 -1.986
C 0.845 2.283 0.222
H -3.041 -3.000 -3.901
C -1.135 -0.743 -2.511
C 2.391 2.320 5.683

Structure: Oc1cc(/C=C\[C@H]2CCCOC2)nnc1Sc1nccs1